**Bonds broken and formed (calculated, gas phase, 298.15 K, bond dissociation enthalpies in kJ/mol, ±3 kJ/mol)**

O=C(O)C=CC1CC1Cc1ccccc1 + F -> O=C(O)C=CF + c1ccc(CC2CC2)cc1; broken C-C in O=C(O)C=CC1CC1Cc1ccccc1 478.8, F-H in F 570.3; formed C-F in O=C(O)C=CF 522.6, C-H in c1ccc(CC2CC2)cc1 454.8; ΔH 1049.1 - 977.4 = 71.7 kJ/mol